**Acidities (calculated, gas phase, 298.15 K, from a machine-learned potential, ±0.6 kcal/mol)**

**CS(=O)(=O)CC(C#N)C1CCC1**

{"ion_formed": "CS(=O)(=O)C[C-](C#N)C1CCC1", "atom": "C", "deprotonation_enthalpy_kcal_per_mol": 350.7}
{"ion_formed": "CS(=O)(=O)[CH-]C(C#N)C1CCC1", "atom": "C", "deprotonation_enthalpy_kcal_per_mol": 354.3}
{"ion_formed": "[CH2-]S(=O)(=O)CC(C#N)C1CCC1", "atom": "C", "deprotonation_enthalpy_kcal_per_mol": 358.7}

**CS(=O)(=O)CC(C#N)c1cccs1**

{"ion_formed": "CS(=O)(=O)C[C-](C#N)c1cccs1", "atom": "C", "deprotonation_enthalpy_kcal_per_mol": 334.8}
{"ion_formed": "CS(=O)(=O)[CH-]C(C#N)c1cccs1", "atom": "C", "deprotonation_enthalpy_kcal_per_mol": 351.2}
{"ion_formed": "[CH2-]S(=O)(=O)CC(C#N)c1cccs1", "atom": "C", "deprotonation_enthalpy_kcal_per_mol": 356.6}

**CS(=O)CC(C#N)c1ccc(N)cc1**

{"ion_formed": "CS(=O)C[C-](C#N)c1ccc(N)cc1", "atom": "C", "deprotonation_enthalpy_kcal_per_mol": 345.2}
{"ion_formed": "CS(=O)CC(C#N)c1ccc([NH-])cc1", "atom": "N", "deprotonation_enthalpy_kcal_per_mol": 352.5}
{"ion_formed": "CS(=O)[CH-]C(C#N)c1ccc(N)cc1", "atom": "C", "deprotonation_enthalpy_kcal_per_mol": 361.5}
{"ion_formed": "[CH2-]S(=O)CC(C#N)c1ccc(N)cc1", "atom": "C", "deprotonation_enthalpy_kcal_per_mol": 363.6}

**C[Si](C)(C)CC(C#N)c1ccc(C#N)cc1**

{"ion_formed": "C[Si](C)(C)C[C-](C#N)c1ccc(C#N)cc1", "atom": "C", "deprotonation_enthalpy_kcal_per_mol": 334.0}

**Cc1ccc(C(C#N)CC(C)C)cc1**

{"ion_formed": "Cc1ccc([C-](C#N)CC(C)C)cc1", "atom": "C", "deprotonation_enthalpy_kcal_per_mol": 352.3}

**Cc1ccc(C(C)C#N)cc1**

{"ion_formed": "Cc1ccc([C-](C)C#N)cc1", "atom": "C", "deprotonation_enthalpy_kcal_per_mol": 353.9}

**Cc1ccc(CC(C#N)C(C)(C)C)cc1**

{"ion_formed": "Cc1ccc(C[C-](C#N)C(C)(C)C)cc1", "atom": "C", "deprotonation_enthalpy_kcal_per_mol": 370.2}

**Cc1ccc(CC(C#N)CO)cc1**

{"ion_formed": "Cc1ccc(CC(C#N)C[O-])cc1", "atom": "O", "deprotonation_enthalpy_kcal_per_mol": 357.4}
{"ion_formed": "Cc1ccc(C[C-](C#N)CO)cc1", "atom": "C", "deprotonation_enthalpy_kcal_per_mol": 362.5}